## Computed dissociation curves (gas phase, molecules kept rigid in the shapes that they have in contact, zero with the same shapes far apart, machine-learned potential, ±0.004 eV)

### C#C/C=N/C and Nc1ccccc1, N···H

| distance (Å) | energy (eV) |
| --- | --- |
| 1.79 | -0.163 |
| 1.99 | -0.271 |
| 2.19 | -0.295 |
| 2.39 | -0.281 |
| 2.59 | -0.252 |
| 2.89 | -0.203 |
| 3.19 | -0.159 |
| 3.69 | -0.105 |
| 4.19 | -0.071 |
| 5.19 | -0.034 |
| 6.19 | -0.017 |
| 8.19 | -0.006 |

### [C-]#N and CNC(C)=O, N···H

| distance (Å) | energy (eV) |
| --- | --- |
| 1.39 | -0.672 |
| 1.59 | -0.987 |
| 1.79 | -1.057 |
| 1.99 | -1.018 |
| 2.19 | -0.935 |
| 2.49 | -0.794 |
| 2.79 | -0.667 |
| 3.29 | -0.503 |
| 3.79 | -0.392 |
| 4.79 | -0.257 |
| 5.79 | -0.180 |
| 7.79 | -0.109 |

### CS and c1ccsc1, S···S

| distance (Å) | energy (eV) |
| --- | --- |
| 3.52 | -0.074 |
| 3.72 | -0.128 |
| 3.92 | -0.141 |
| 4.12 | -0.134 |
| 4.32 | -0.119 |
| 4.62 | -0.093 |
| 4.92 | -0.071 |
| 5.42 | -0.043 |
| 5.92 | -0.026 |
| 6.92 | -0.011 |
| 7.92 | -0.005 |
| 9.92 | -0.001 |

### C[C@@H]1CS1 and Cl, S···H

| distance (Å) | energy (eV) |
| --- | --- |
| 1.85 | -0.115 |
| 2.05 | -0.258 |
| 2.25 | -0.290 |
| 2.45 | -0.272 |
| 2.65 | -0.235 |
| 2.95 | -0.176 |
| 3.25 | -0.126 |
| 3.75 | -0.072 |
| 4.25 | -0.043 |
| 5.25 | -0.017 |
| 6.25 | -0.007 |
| 8.25 | -0.002 |